# Calculated proton affinities (isolated molecules, 298.15 K, from a machine-learned potential, ±0.6 kcal/mol)

## CCN1CCC(N)CC1

ion formed         atom  proton affinity (kcal/mol)
CC[NH+]1CCC(N)CC1  N     236.8

## CS(=O)(=O)c1cccc(C(=O)C(Cl)c2conn2)c1

ion formed                                 atom  proton affinity (kcal/mol)
CS(=O)(=[OH+])c1cccc(C(=O)C(Cl)c2conn2)c1  O     200.0
CS(=O)(=O)c1cccc(C(=[OH+])C(Cl)c2conn2)c1  O     198.7
CS(=O)(=O)c1cccc(C(=O)C(Cl)c2con[nH+]2)c1  N     198.3
CS(=O)(=O)c1cccc(C(=O)C(Cl)c2co[nH+]n2)c1  N     187.6

## CC(=O)OC(N)C(=O)NCC(C)C

ion formed                    atom  proton affinity (kcal/mol)
CC(=O)OC(N)C(=[OH+])NCC(C)C   O     221.6
CC(=O)OC([NH3+])C(=O)NCC(C)C  N     219.8
CC(=[OH+])OC(N)C(=O)NCC(C)C   O     207.7

## O=C(O)C1NC1Cc1ccccc1

ion formed                 atom  proton affinity (kcal/mol)
O=C(O)C1[NH2+]C1Cc1ccccc1  N     222.2
OC(=[OH+])C1NC1Cc1ccccc1   O     205.1

## O=C(O)Nc1ncns1

ion formed          atom  proton affinity (kcal/mol)
O=C(O)Nc1nc[nH+]s1  N     212.7
O=C(O)Nc1[nH+]cns1  N     209.8
OC(=[OH+])Nc1ncns1  O     199.3

## CC1C(=O)NC(=O)C1c1ccc(N)cc1

ion formed                        atom  proton affinity (kcal/mol)
CC1C(=O)NC(=O)C1c1ccc([NH3+])cc1  N     208.2
CC1C(=O)NC(=[OH+])C1c1ccc(N)cc1   O     208.1
CC1C(=[OH+])NC(=O)C1c1ccc(N)cc1   O     203.1

## COC(=O)c1ccc2ccc(C(C)(C)C)nc2c1

ion formed                           atom  proton affinity (kcal/mol)
COC(=O)c1ccc2ccc(C(C)(C)C)[nH+]c2c1  N     233.0
COC(=[OH+])c1ccc2ccc(C(C)(C)C)nc2c1  O     206.5
C[OH+]C(=O)c1ccc2ccc(C(C)(C)C)nc2c1  O     185.8

## C#Cc1ccc(NCc2ccc3ncncc3n2)cc1

ion formed                          atom  proton affinity (kcal/mol)
C#Cc1ccc(NCc2ccc3ncncc3[nH+]2)cc1   N     223.1
C#Cc1ccc([NH2+]Cc2ccc3ncncc3n2)cc1  N     220.8
C#Cc1ccc(NCc2ccc3nc[nH+]cc3n2)cc1   N     218.7
C#Cc1ccc(NCc2ccc3[nH+]cncc3n2)cc1   N     217.2